**Deprotonation enthalpies (calculated, gas phase, 298.15 K, from a machine-learned potential, ±0.02 eV)**

CNc1ccccc1S

ion formed	atom	deprotonation enthalpy (eV)
CNc1ccccc1[S-]	S	14.620
C[N-]c1ccccc1S	N	15.434

COCCC(C#N)CN

ion formed	atom	deprotonation enthalpy (eV)
COCC[C-](C#N)CN	C	16.017
COCCC(C#N)C[NH-]	N	16.523

CC(=O)c1csc(S)n1

ion formed	atom	deprotonation enthalpy (eV)
CC(=O)c1csc([S-])n1	S	13.993
[CH2-]C(=O)c1csc(S)n1	C	15.572

O=C1CCC1S

ion formed	atom	deprotonation enthalpy (eV)
O=C1CCC1[S-]	S	14.877
O=C1CC[C-]1S	C	15.297
O=C1[CH-]CC1S	C	15.447

COC(CO)CC(F)F

ion formed	atom	deprotonation enthalpy (eV)
COC(C[O-])CC(F)F	O	15.844